Calculated proton affinities (gas phase, 298.15 K, ±0.5 kcal/mol)

C[Si](C)(C)c1ncon1:

ion formed: atom | proton affinity (kcal/mol)
C[Si](C)(C)c1noc[nH+]1: N | 209.3
C[Si](C)(C)c1nco[nH+]1: N | 204.4

C[Si](C)(C)c1ncsc1COC1CCC2(F)CCSCCC2OC1:

C[Si](C)(C)c1[nH+]csc1COC1CCC2(F)CCSCCC2OC1: N | 228.5
C[Si](C)(C)c1ncsc1COC1CCC2(F)CCSCCC2[OH+]C1: O | 210.6
C[Si](C)(C)c1ncsc1C[OH+]C1CCC2(F)CCSCCC2OC1: O | 209.8
C[Si](C)(C)c1ncsc1COC1CCC2(F)CC[SH+]CCC2OC1: S | 209.0

C[Si](C)(C)c1ncsc1S(N)(=O)=O:

C[Si](C)(C)c1[nH+]csc1S(N)(=O)=O: N | 220.6
C[Si](C)(C)c1ncsc1S(N)(=O)=[OH+]: O | 192.0

C[Si](C)(C)c1ncsn1:

C[Si](C)(C)c1nsc[nH+]1: N | 216.5
C[Si](C)(C)c1ncs[nH+]1: N | 212.0

C[Si](C)(C)c1nnc(Oc2ccncn2)o1:

C[Si](C)(C)c1n[nH+]c(Oc2ccncn2)o1: N | 224.8
C[Si](C)(C)c1[nH+]nc(Oc2ccncn2)o1: N | 221.1
C[Si](C)(C)c1nnc(Oc2ccnc[nH+]2)o1: N | 218.8
C[Si](C)(C)c1nnc(Oc2cc[nH+]cn2)o1: N | 216.5
C[Si](C)(C)c1nnc([OH+]c2ccncn2)o1: O | 165.0

C[Si](C)(C)c1nncs1:

C[Si](C)(C)c1[nH+]ncs1: N | 222.2
C[Si](C)(C)c1n[nH+]cs1: N | 218.6